# Deprotonation enthalpies (calculated, gas phase, 298.15 K, from a machine-learned potential, ±0.02 eV)

## CC(=O)ON1CCC(C(C)=O)C1

ion formed	atom	deprotonation enthalpy (eV)
[CH2-]C(=O)C1CCN(OC(C)=O)C1	C	15.489
CC(=O)ON1CC[C-](C(C)=O)C1	C	15.517
[CH2-]C(=O)ON1CCC(C(C)=O)C1	C	15.802

## CC(=O)ON1CCC(C(F)(F)F)C1

ion formed	atom	deprotonation enthalpy (eV)
[CH2-]C(=O)ON1CCC(C(F)(F)F)C1	C	15.781

## CC(=O)ON1CCC(C(N)=O)C1

ion formed	atom	deprotonation enthalpy (eV)
CC(=O)ON1CCC(C([NH-])=O)C1	N	15.386
[CH2-]C(=O)ON1CCC(C(N)=O)C1	C	15.561
CC(=O)ON1CC[C-](C(N)=O)C1	C	15.927